# Bonds broken and formed (calculated, gas phase, 298.15 K, bond dissociation enthalpies in kcal/mol, ±0.5 kcal/mol)

NC(=O)c1cn[nH]n1 + ClCl -> Clc1cn[nH]n1 + NC(=O)Cl
Broken: C-C in NC(=O)c1cn[nH]n1 109.5, Cl-Cl in ClCl 57.8
Formed: C-Cl in Clc1cn[nH]n1 100.4, C-Cl in NC(=O)Cl 84.4
ΔH = 167.3 - 184.8 = -17.5 kcal/mol

NC(=O)c1cncnn1 + CCl -> C + NC(=O)c1nncnc1Cl
Broken: H-C in NC(=O)c1cncnn1 108.3, C-Cl in CCl 83.6
Formed: H-C in C 104.7, C-Cl in NC(=O)c1nncnc1Cl 87.8
ΔH = 191.9 - 192.5 = -0.6 kcal/mol

NC(=O)c1cnnnc1 + [H][H] -> O=Cc1cnnnc1 + N
Broken: C-N in NC(=O)c1cnnnc1 100.7, H-H in [H][H] 104.1
Formed: C-H in O=Cc1cnnnc1 91.7, N-H in N 107.2
ΔH = 204.8 - 198.9 = 5.9 kcal/mol

NC(=O)c1nccnn1 + C -> CC(N)=O + c1cnncn1
Broken: C-C in NC(=O)c1nccnn1 97.4, C-H in C 104.7
Formed: C-C in CC(N)=O 87.7, C-H in c1cnncn1 110.3
ΔH = 202.1 - 198.0 = 4.1 kcal/mol